Computed tautomeric equilibria (isolated molecules, 298.15 K, from a machine-learned potential, ±2 kJ/mol)

tautomer A	tautomer B	ΔH (A to B) (kJ/mol)	ΔG (A to B) (kJ/mol)
COC1CCC(=O)C(Cc2ccccc2)C1	COC1CCC(O)=C(Cc2ccccc2)C1	42	41
COC1CCC(=O)C(Cc2ccccc2)C1	COC1CC=C(O)C(Cc2ccccc2)C1	47	47
COC1CCC(=O)C(F)C1	COC1CC=C(O)C(F)C1	33	33
COC1CCC(=O)C(F)C1	COC1CCC(O)=C(F)C1	29	29
COC1CCC(=O)C(N(C)C)C1	COC1CCC(O)=C(N(C)C)C1	15	15
COC1CCC(=O)C(N(C)C)C1	COC1CC=C(O)C(N(C)C)C1	25	27
COC1CCC(=O)C(O)C1	COC1CCC(O)=C(O)C1	40	38
COC1CCC(=O)C(O)C1	COC1C=C(O)C(O)CC1	51	50
COC1CCC(=O)C(O)C1	COC1CC=C(O)C(O)C1	51	50
COC1CCC(=O)C(O)C1	COC1CCC(O)C(=O)C1	1	2
COC1CCC(=O)C(OC(C)=O)C1	C=C(O)OC1=C(O)CCC(OC)C1	148	149
COC1CCC(=O)C(OC(C)=O)C1	COC1CCC(O)=C(OC(C)=O)C1	41	42
COC1CCC(=O)C(OC(C)=O)C1	C=C(O)OC1CC(OC)CCC1=O	121	124
COC1CCC(=O)C(OC(C)=O)C1	COC1CC=C(O)C(OC(C)=O)C1	31	32
COC1CCC(=O)C(S(C)(=O)=O)C1	COC1CC=C(O)C(S(C)(=O)=O)C1	29	30
COC1CCC(=O)C(S(C)(=O)=O)C1	COC1CCC(O)=C(S(C)(=O)=O)C1	7	9
COC1CCC(=O)C(S)C1	COC1CCC(O)=C(S)C1	21	22
COC1CCC(=O)C(S)C1	COC1CC=C(O)C(S)C1	38	39
COC1CCC(=O)C(S)C1	COC1CCC(O)C(=S)C1	34	37
COC1CCC(=O)C(S)C1	COC1C=C(S)C(O)CC1	53	53
COC1CCC(=O)C(SC)C1	COC1CCC(O)=C(SC)C1	19	20
COC1CCC(=O)C(SC)C1	COC1CC=C(O)C(SC)C1	35	37
COC1CCC(=O)C([N+](=O)[O-])C1	COC1CC=C(O)C([N+](=O)[O-])C1	29	31
COC1CCC(=O)C([N+](=O)[O-])C1	COC1CCC(O)=C([N+](=O)[O-])C1	-7	-3
COC1CCC(=O)C([N+](=O)[O-])C1	COC1CC=C(O)C(=[N+]([O-])O)C1	52	52
COC1CCC(=O)C([N+](=O)[O-])C1	COC1CCC(=O)C(=[N+]([O-])O)C1	6	10
COC1CCC(=O)C(c2ccccc2)C1	COC1CC=C(O)C(c2ccccc2)C1	38	38
COC1CCC(=O)C(c2ccccc2)C1	COC1CCC(O)=C(c2ccccc2)C1	24	24
COC1CCCCC1=O	COC1=C(O)CCCC1	29	29
COC1CCCCC1=O	COC1CCCC=C1O	36	36
CS(=O)(=O)C1CC(C(=O)O)CCC1=O	CS(=O)(=O)C1=C(O)CCC(C(=O)O)C1	5	8
CS(=O)(=O)C1CC(C(=O)O)CCC1=O	CS(=O)(=O)C1CC(=C(O)O)CC=C1O	118	121
CS(=O)(=O)C1CC(C(=O)O)CCC1=O	CS(=O)(=O)C1CC(=C(O)O)CCC1=O	101	105
CS(=O)(=O)C1CC(C(=O)O)CCC1=O	CS(=O)(=O)C1=C(O)CCC(=C(O)O)C1	114	113